**Enthalpies of homolysis of C#CC=CC#N (calculated, isolated molecules, 298.15 K, ±0.4 kcal/mol)**

bond: radicals formed, enthalpy of homolysis (kcal/mol)
- C-C: [C]#C + [CH]=CC#N, 139.7
- C-C: [CH]=CC#C + [C]#N, 133.1
- C-H: [C]#CC=CC#N + hydrogen atom ([H]), 134.1
- C-H: C#C[C]=CC#N + hydrogen atom ([H]), 103.5
- C-H: C#CC=[C]C#N + hydrogen atom ([H]), 108.6